## Heats of reaction (calculated, isolated molecules, 298.15 K, ±0.5 to 1.1 kcal/mol)

reaction                                                                                                               reaction enthalpy (kcal/mol)
formaldehyde, C=O + Cc1c(Nc2ncn[nH]2)ccc2cccnc12 = O=Cc1c(Nc2ncn[nH]2)ccc2cccnc12 + methane, C                         -18.0
O=Cc1c(Nc2ncn[nH]2)c([N+](=O)[O-])cc2cccnc12 + water, O = O=Cc1c(Nc2ncn[nH]2)ccc2cccnc12 + nitric acid, O[N+](=O)[O-]  20.9
O=C(O)c1c(Nc2ncn[nH]2)ccc2cccnc12 + water, O = O=Cc1c(Nc2ncn[nH]2)ccc2cccnc12 + hydrogen peroxide, OO                  90.1
O=Cc1c(Nc2ncn[nH]2)ccc2c(Cl)ccnc12 + hydrogen chloride, Cl = O=Cc1c(Nc2ncn[nH]2)ccc2cccnc12 + chlorine, ClCl           29.0
COC(O)c1c(Nc2ncn[nH]2)ccc2cccnc12 = O=Cc1c(Nc2ncn[nH]2)ccc2cccnc12 + methanol, CO                                      5.7
N#CC(O)c1c(Nc2ncn[nH]2)ccc2cccnc12 = O=Cc1c(Nc2ncn[nH]2)ccc2cccnc12 + hydrogen cyanide, C#N                            6.6
CN=Cc1c(Nc2ncn[nH]2)ccc2cccnc12 + water, O = O=Cc1c(Nc2ncn[nH]2)ccc2cccnc12 + methylamine, CN                          6.4
O=Cc1c(Nc2ncn[nH]2)ccc2cc(Cl)cnc12 + hydrogen chloride, Cl = O=Cc1c(Nc2ncn[nH]2)ccc2cccnc12 + chlorine, ClCl           28.1
N#CC(O)c1c[nH]nn1 = O=Cc1c[nH]nn1 + hydrogen cyanide, C#N                                                              9.1
OCc1c[nH]nn1 = O=Cc1c[nH]nn1 + hydrogen, [H][H]                                                                        15.6
COC(O)c1c[nH]nn1 = O=Cc1c[nH]nn1 + methanol, CO                                                                        9.1
O=C(O)c1c[nH]nn1 + water, O = O=Cc1c[nH]nn1 + hydrogen peroxide, OO                                                    86.4
formaldehyde, C=O + Cc1c[nH]nn1 = O=Cc1c[nH]nn1 + methane, C                                                           -10.4
O=Cc1nn[nH]c1Cl + hydrogen chloride, Cl = O=Cc1c[nH]nn1 + chlorine, ClCl                                               23.1
ON=Cc1c[nH]nn1 + water, O = O=Cc1c[nH]nn1 + hydroxylamine, NO                                                          14.6
C=CC(c1ccc(F)nc1)c1cc(C=O)no1 + water, O = O=Cc1cc(C(CCO)c2ccc(F)nc2)on1                                               -10.8
COC(O)c1cc(C(CCO)c2ccc(F)nc2)on1 = O=Cc1cc(C(CCO)c2ccc(F)nc2)on1 + methanol, CO                                        8.6
N#CC(O)c1cc(C(CCO)c2ccc(F)nc2)on1 = O=Cc1cc(C(CCO)c2ccc(F)nc2)on1 + hydrogen cyanide, C#N                              9.6
Cc1ccc(F)nc1 + O=Cc1cc(CCCO)on1 = O=Cc1cc(C(CCO)c2ccc(F)nc2)on1 + methane, C                                           -3.4
CCC(c1ccc(F)nc1)c1cc(C=O)no1 + methanol, CO = O=Cc1cc(C(CCO)c2ccc(F)nc2)on1 + methane, C                               -6.5
CN=Cc1cc(C(CCO)c2ccc(F)nc2)on1 + water, O = O=Cc1cc(C(CCO)c2ccc(F)nc2)on1 + methylamine, CN                            6.9
O=Cc1noc(C(CCO)c2ccc(F)nc2)c1[N+](=O)[O-] + water, O = O=Cc1cc(C(CCO)c2ccc(F)nc2)on1 + nitric acid, O[N+](=O)[O-]      18.4
O=Cc1cc(C(CCO)c2ccc(F)nc2[N+](=O)[O-])on1 + water, O = O=Cc1cc(C(CCO)c2ccc(F)nc2)on1 + nitric acid, O[N+](=O)[O-]      25.6
O=Cc1cc(Cl)nc([N+](=O)[O-])n1 + water, O = O=Cc1cc(Cl)ncn1 + nitric acid, O[N+](=O)[O-]                                21.7
OC(O)c1cc(Cl)ncn1 = O=Cc1cc(Cl)ncn1 + water, O                                                                         7.5
O=C(O)c1cc(Cl)ncn1 + water, O = O=Cc1cc(Cl)ncn1 + hydrogen peroxide, OO                                                87.4
O=Cc1cc(Cl)nc(Cl)n1 + hydrogen chloride, Cl = O=Cc1cc(Cl)ncn1 + chlorine, ClCl                                         28.6
N#CC(O)c1cc(Cl)ncn1 = O=Cc1cc(Cl)ncn1 + hydrogen cyanide, C#N                                                          12.3
ON=Cc1cc(Cl)ncn1 + water, O = O=Cc1cc(Cl)ncn1 + hydroxylamine, NO                                                      15.2
OCc1cc(Cl)ncn1 = O=Cc1cc(Cl)ncn1 + hydrogen, [H][H]                                                                    19.7